Bonds broken and formed (computed, isolated molecules, 298.15 K, bond dissociation enthalpies in kJ/mol, ±2 kJ/mol)

Nc1nc([N+](=O)[O-])c[nH]1 + OO → NO + O=[N+]([O-])c1c[nH]c(O)n1
Broken: N-C in Nc1nc([N+](=O)[O-])c[nH]1 470, O-O in OO 210
Formed: N-O in NO 266, C-O in O=[N+]([O-])c1c[nH]c(O)n1 506
ΔH = 680 - 772 = -92 kJ/mol

C=CCP(C)C + [H][H] → C=CC + CPC
Broken: C-P in C=CCP(C)C 248, H-H in [H][H] 435
Formed: C-H in C=CC 366, P-H in CPC 335
ΔH = 683 - 701 = -18 kJ/mol

O=C(O)Nc1ncsn1 + F → O=C(O)NF + c1ncsn1
Broken: N-C in O=C(O)Nc1ncsn1 485, F-H in F 570
Formed: N-F in O=C(O)NF 293, C-H in c1ncsn1 477
ΔH = 1055 - 770 = 285 kJ/mol